**Reaction energies (calculated, gas phase, 298.15 K, ±0.03 eV)**

| reaction | type | heat of reaction (eV) | Gibbs energy of reaction (eV) |
| --- | --- | --- | --- |
| CC#CCN(C)C(=O)CCC(=O)O + O = CC#CCNC + O=C(O)CCC(=O)O | hydrolysis of the C(=O)-N bond | 0.234 | 0.138 |
| C#CC=COC(C#N)C=C + BrBr = C#CC(Br)C(Br)OC(C#N)C=C | addition of bromine to the C=C bond | -0.931 | -0.442 |
| OB(O)C=C(O)CC1CCC1 + Br = OB(O)C(Br)C(O)CC1CCC1 | addition of hydrogen bromide to the C=C bond | -0.206 | 0.262 |
| CN(C)c1cccc2ccc(Cl)cc12 + ClCl = CN(C)c1c(Cl)ccc2ccc(Cl)cc12 + Cl | chlorination of the aromatic ring | -1.134 | -1.138 |